Vibrations (computed, isolated molecules, harmonic)

OCCC1C=CC=C1, C7H10O

Harmonic vibrations (cm^-1): 59, 124, 174, 260, 329, 389, 448, 551, 596, 702, 729, 808, 819, 854, 902, 925, 948, 955, 999, 1006, 1044, 1095, 1106, 1110, 1141, 1192, 1208, 1282, 1302, 1339, 1379, 1402, 1413, 1436, 1477, 1512, 1549, 1621, 3003, 3018, 3034, 3085, 3100, 3206, 3212, 3227, 3236, 3808
Zero-point energy: 4.223 eV
Entropy at 298.15 K (vibrations below 60 cm^-1 counted as 60): 360.0 J/(mol K)
Rotational constants (GHz): 3.401, 1.706, 1.510

BrC1C=CC=CC=C1, C7H7Br

Harmonic vibrations (cm^-1): 64, 168, 221, 317, 395, 411, 425, 533, 615, 723, 774, 800, 858, 900, 903, 956, 979, 990, 992, 1006, 1135, 1202, 1238, 1258, 1259, 1394, 1418, 1452, 1493, 1587, 1669, 1677, 3142, 3156, 3161, 3167, 3180, 3182, 3188
Zero-point energy: 3.223 eV
Entropy at 298.15 K (vibrations below 60 cm^-1 counted as 60): 361.4 J/(mol K)
Rotational constants (GHz): 2.350, 1.065, 0.976

C#CCC1C=CC=CC=C1, C10H10

Harmonic vibrations (cm^-1): 74, 88, 166, 252, 313, 322, 340, 345, 422, 434, 602, 608, 646, 652, 707, 720, 757, 819, 873, 883, 902, 942, 967, 980, 997, 1023, 1029, 1103, 1120, 1204, 1209, 1232, 1269, 1297, 1316, 1363, 1393, 1438, 1479, 1481, 1582, 1654, 1665, 2173, 3008, 3049, 3090, 3150, 3156, 3160, 3171, 3177, 3181, 3462
Zero-point energy: 4.491 eV
Entropy at 298.15 K (vibrations below 60 cm^-1 counted as 60): 388.2 J/(mol K)
Rotational constants (GHz): 2.913, 0.896, 0.789